**Conformers of CC(C)(C)C/C=C/C(=O)CC(N)=O, computed (isolated molecules, atoms numbered as in the SMILES, hydrogens last, machine-learned potential, ±0.1 kcal/mol)**

| conformer | shape | energy above the lowest (kcal/mol) |
| --- | --- | --- |
| 1 | C1-C2-C5-C6 63°; C2-C5-C6-C7 -114°; C6-C7-C8-O9 -170°; C7-C8-C10-C11 -82°; C8-C10-C11-N12 -66° | 0.00 |
| 2 | C1-C2-C5-C6 -179°; C2-C5-C6-C7 -119°; C6-C7-C8-O9 166°; C7-C8-C10-C11 87°; C8-C10-C11-N12 62° | 0.78 |
| 3 | C1-C2-C5-C6 177°; C2-C5-C6-C7 114°; C6-C7-C8-O9 0°; C7-C8-C10-C11 -154°; C8-C10-C11-N12 -34°; hydrogen bond N12-H···O9 1.96 Å | 1.29 |
| 4 | C1-C2-C5-C6 -61°; C2-C5-C6-C7 -117°; C6-C7-C8-O9 -2°; C7-C8-C10-C11 -160°; C8-C10-C11-N12 -30°; hydrogen bond N12-H···O9 1.95 Å | 1.29 |